# Calculated interaction energies of formamide (NC=O) and sulfur dioxide (O=S=O), O···S (gas phase, molecules kept rigid in the shapes that they have in contact, zero with the same shapes far apart, from a machine-learned potential, ±0.1 kcal/mol)

distance (Å),energy (kcal/mol)
2.25,-4.3
2.45,-7.3
2.65,-8.0
2.85,-7.6
3.05,-6.7
3.35,-5.2
3.65,-3.9
4.15,-2.4
4.65,-1.5
5.65,-0.7
6.65,-0.4
8.65,-0.1